Computed bonds broken and formed (isolated molecules, 298.15 K, bond dissociation enthalpies in kJ/mol, from a machine-learned potential, ±1.8 kJ/mol):

COCCOC + hydrogen bromide (Br) → COCCBr + methanol (CO); broken C-O in COCCOC 357.0, Br-H in hydrogen bromide (Br) 364.7; formed C-Br in COCCBr 297.8, O-H in methanol (CO) 438.1; ΔH 721.7 - 735.9 = -14.2 kJ/mol